## Isomers, calculated (gas phase, 298.15 K, machine-learned potential, ±1.6 kJ/mol)

### C5H12OSi

isomer	enthalpy above the lowest of these (kJ/mol)
C=CCO[SiH2]CC	0
CCCC(=O)C[SiH3]	33
CC(C)[C@@H]1O[C@H]1[SiH3]	156

### C6H10O3S

isomer	enthalpy above the lowest of these (kJ/mol)
O=CC[C@@H](S)CCC(=O)O	0
COC(=O)[C@@H](CS)CC=O	46
COC(=O)[C@@H](C=O)CSC	66
C[S@@](=O)C(CC=O)CC=O	164